## Tautomers (computed, isolated molecules, 298.15 K, ±1.5 kJ/mol)

tautomer A: tautomer B | ΔH (A to B) (kJ/mol) | ΔG (A to B) (kJ/mol) | B at equilibrium (%)
O=C(NCF)OCS: OC(=NCF)OCS | 84 | 84 | <1
O=C(NCO)OCCO: OCCOC(O)=NCO | 78 | 81 | <1
O=C(NCO)OCCl: OCN=C(O)OCCl | 72 | 75 | <1
O=C(NCO)OCO: OCN=C(O)OCO | 78 | 81 | <1